**Conformers (computed, isolated molecules, atoms numbered as in the SMILES, hydrogens last, machine-learned potential, ±0.1 kcal/mol)**

**O=C1NC(=O)[C@@H](Oc2ccccc2)[C@@H]1[SiH3]**

conformer: shape | relative energy (kcal/mol)
1: C4-C6-O7-C8 -95°; C6-O7-C8-C9 27° | 0.00
2: C4-C6-O7-C8 -95°; C6-O7-C8-C9 -154° | 0.07
3: C4-C6-O7-C8 -173°; C6-O7-C8-C9 -175° | 0.26
4: C4-C6-O7-C8 -169°; C6-O7-C8-C9 179° | 0.26
5: C4-C6-O7-C8 61°; C6-O7-C8-C9 102° | 2.06

**O=C1NC(=O)[C@H](Oc2ccccc2)[C@@H]1[SiH3]**

1: C4-C6-O7-C8 97°; C6-O7-C8-C9 150° | 0.00
2: C4-C6-O7-C8 97°; C6-O7-C8-C9 -28° | 0.05
3: C4-C6-O7-C8 156°; C6-O7-C8-C9 -169° | 0.42

**N#Cc1ccc(/N=C/C=C/OC(F)(F)F)cc1**

1: C5-C6-N7-C8 139°; N7-C8-C9-C10 180°; C9-C10-O11-C12 -174°; C10-O11-C12-F13 -178° | 0.00
2: C5-C6-N7-C8 92°; N7-C8-C9-C10 180°; C9-C10-O11-C12 180°; C10-O11-C12-F13 60° | 1.15
3: C5-C6-N7-C8 -137°; N7-C8-C9-C10 9°; C9-C10-O11-C12 -174°; C10-O11-C12-F13 -61° | 1.80
4: C5-C6-N7-C8 91°; N7-C8-C9-C10 -180°; C9-C10-O11-C12 0°; C10-O11-C12-F13 180° | 2.22
5: C5-C6-N7-C8 45°; N7-C8-C9-C10 6°; C9-C10-O11-C12 2°; C10-O11-C12-F13 60° | 2.99

**N#Cc1ccc(/N=C/C=C\OC(F)(F)F)cc1**

1: C5-C6-N7-C8 -137°; N7-C8-C9-C10 180°; C9-C10-O11-C12 177°; C10-O11-C12-F13 60° | 0.00
2: C5-C6-N7-C8 92°; N7-C8-C9-C10 180°; C9-C10-O11-C12 -179°; C10-O11-C12-F13 60° | 1.31
3: C5-C6-N7-C8 137°; N7-C8-C9-C10 -3°; C9-C10-O11-C12 -178°; C10-O11-C12-F13 -59° | 3.92
4: C5-C6-N7-C8 -139°; N7-C8-C9-C10 177°; C9-C10-O11-C12 -3°; C10-O11-C12-F13 -177° | 5.24
5: C5-C6-N7-C8 92°; N7-C8-C9-C10 180°; C9-C10-O11-C12 0°; C10-O11-C12-F13 61° | 6.63

**N#Cc1ccc(/N=C\C=C/OC(F)(F)F)cc1**

1: C5-C6-N7-C8 70°; N7-C8-C9-C10 -178°; C9-C10-O11-C12 176°; C10-O11-C12-F13 60° | 0.00
2: C5-C6-N7-C8 92°; N7-C8-C9-C10 -180°; C9-C10-O11-C12 180°; C10-O11-C12-F13 60° | 0.02
3: C5-C6-N7-C8 60°; N7-C8-C9-C10 49°; C9-C10-O11-C12 -163°; C10-O11-C12-F13 -179° | 3.16

**N#Cc1ccc(/N=C\C=C\OC(F)(F)F)cc1**

1: C5-C6-N7-C8 -72°; N7-C8-C9-C10 179°; C9-C10-O11-C12 180°; C10-O11-C12-F13 59° | 0.00
2: C5-C6-N7-C8 -101°; N7-C8-C9-C10 180°; C9-C10-O11-C12 179°; C10-O11-C12-F13 60° | 0.03
3: C5-C6-N7-C8 92°; N7-C8-C9-C10 -180°; C9-C10-O11-C12 -180°; C10-O11-C12-F13 -180° | 0.05
4: C5-C6-N7-C8 93°; N7-C8-C9-C10 -180°; C9-C10-O11-C12 -1°; C10-O11-C12-F13 -180° | 0.90